Computed reaction enthalpies from bond strengths (isolated molecules, 298.15 K, bond dissociation enthalpies in kJ/mol, machine-learned potential, ±2 kJ/mol)

Fc1cc2ccccc2o1 + ClCl → Cl + Fc1cc2c(Cl)cccc2o1: ΔH -122.5 kJ/mol
  broken: H-C in Fc1cc2ccccc2o1 475.6, Cl-Cl in ClCl 242.0
  formed: H-Cl in Cl 431.1, C-Cl in Fc1cc2c(Cl)cccc2o1 409.0